Conformers, computed (gas phase, atoms numbered as in the SMILES, hydrogens last, from a machine-learned potential, ±0.1 kcal/mol)

CN(C)[C@@H]1CC[C@@H](CCO)C[C@H](N[C@@H](F)S(N)(=O)=O)C1

conformer: shape | ΔE (kcal/mol)
1: C1-N2-C4-C5 52°; C6-C7-C8-C9 83°; C7-C8-C9-O10 -65°; C8-C9-O10-H37 160°; C11-C12-N13-C14 169°; hydrogen bond O10-H···O19 2.08 Å | 0.00
2: C1-N2-C4-C5 56°; C6-C7-C8-C9 -61°; C7-C8-C9-O10 -54°; C8-C9-O10-H37 -176°; C11-C12-N13-C14 -56° | 0.40
3: C1-N2-C4-C5 57°; C6-C7-C8-C9 -172°; C7-C8-C9-O10 -86°; C8-C9-O10-H37 163°; C11-C12-N13-C14 152° | 0.61
4: C1-N2-C4-C5 -165°; C6-C7-C8-C9 -56°; C7-C8-C9-O10 -172°; C8-C9-O10-H37 -61°; C11-C12-N13-C14 78° | 1.11
5: C1-N2-C4-C5 77°; C6-C7-C8-C9 -177°; C7-C8-C9-O10 -80°; C8-C9-O10-H37 127°; C11-C12-N13-C14 73°; hydrogen bond N17-H···O10 1.99 Å | 1.75

CN(C)[C@@H]1CC[C@@H](CCO)C[C@H](N[C@H](F)S(N)(=O)=O)C1

1: C1-N2-C4-C5 69°; C6-C7-C8-C9 58°; C7-C8-C9-O10 61°; C8-C9-O10-H37 52°; C11-C12-N13-C14 84° | 0.00
2: C1-N2-C4-C5 62°; C6-C7-C8-C9 -178°; C7-C8-C9-O10 55°; C8-C9-O10-H37 65°; C11-C12-N13-C14 160° | 0.52
3: C1-N2-C4-C5 -157°; C6-C7-C8-C9 179°; C7-C8-C9-O10 57°; C8-C9-O10-H37 -171°; C11-C12-N13-C14 -70° | 1.33
4: C1-N2-C4-C5 67°; C6-C7-C8-C9 -156°; C7-C8-C9-O10 -63°; C8-C9-O10-H37 -57°; C11-C12-N13-C14 92° | 2.26
5: C1-N2-C4-C5 77°; C6-C7-C8-C9 -71°; C7-C8-C9-O10 -66°; C8-C9-O10-H37 70°; C11-C12-N13-C14 55° | 2.74

CN(C)[C@@H]1CC[C@H](CCO)C[C@@H](N[C@@H](F)S(N)(=O)=O)C1

1: C1-N2-C4-C5 69°; C6-C7-C8-C9 141°; C7-C8-C9-O10 57°; C8-C9-O10-H37 75°; C11-C12-N13-C14 -170°; hydrogen bond N13-H···O10 2.14 Å; hydrogen bond N17-H···O10 2.23 Å | 0.00
2: C1-N2-C4-C5 64°; C6-C7-C8-C9 72°; C7-C8-C9-O10 59°; C8-C9-O10-H37 58°; C11-C12-N13-C14 -109° | 4.65
3: C1-N2-C4-C5 53°; C6-C7-C8-C9 57°; C7-C8-C9-O10 55°; C8-C9-O10-H37 176°; C11-C12-N13-C14 -70° | 4.97
4: C1-N2-C4-C5 -60°; C6-C7-C8-C9 -74°; C7-C8-C9-O10 61°; C8-C9-O10-H37 177°; C11-C12-N13-C14 -73° | 5.59
5: C1-N2-C4-C5 71°; C6-C7-C8-C9 58°; C7-C8-C9-O10 171°; C8-C9-O10-H37 62°; C11-C12-N13-C14 -67° | 6.23

NNc1cccc2c1[C@@H](C[C@@H](Cl)Cn1ccnc1)CCC2

1: H22-N1-N2-C3 95°; N1-N2-C3-C4 19°; C8-C9-C10-C11 -158°; C9-C10-C11-Cl12 75°; C10-C11-C13-N14 63° | 0.00
2: H22-N1-N2-C3 -34°; N1-N2-C3-C4 -18°; C8-C9-C10-C11 -75°; C9-C10-C11-Cl12 169°; C10-C11-C13-N14 -47° | 1.96
3: H22-N1-N2-C3 156°; N1-N2-C3-C4 -9°; C8-C9-C10-C11 -74°; C9-C10-C11-Cl12 170°; C10-C11-C13-N14 -48° | 3.43
4: H22-N1-N2-C3 -80°; N1-N2-C3-C4 19°; C8-C9-C10-C11 -152°; C9-C10-C11-Cl12 152°; C10-C11-C13-N14 -47° | 3.67
5: H22-N1-N2-C3 -81°; N1-N2-C3-C4 21°; C8-C9-C10-C11 -173°; C9-C10-C11-Cl12 131°; C10-C11-C13-N14 170° | 4.09